Distorted molecules: calculated positions (Å), displacements from the relaxed shape (Å), forces (kcal/mol/Å, ±0.2) and work on the way back, half of force times distance (kcal/mol); atoms in the order of the SMILES, hydrogens last

OCC[C@H](O)Cc1cccs1

23
positions, displacements, forces, work
O -3.143 2.142 -0.576 -0.090 -0.102 0.074 -11.6 174.3 63.4 6.0
C -1.699 2.895 -0.017 0.151 0.118 0.120 -155.8 -39.5 -237.2 28.3
C -1.259 1.952 0.662 -0.129 0.128 -0.145 166.8 -284.1 317.9 52.0
C -0.400 0.662 0.211 0.033 -0.022 0.120 -76.1 97.5 -197.3 14.2
O -1.397 0.099 -0.742 0.023 0.099 -0.062 -35.3 84.8 61.7 -1.9
C 0.210 -0.316 0.921 -0.044 -0.047 -0.149 3.2 -44.7 215.2 15.1
C 1.006 -1.421 0.494 0.001 -0.059 0.115 -36.9 -30.4 -55.1 2.3
C 2.256 -1.394 0.024 -0.062 -0.026 0.031 7.0 99.2 69.5 0.4
C 2.680 -2.396 -0.657 -0.011 0.148 0.058 103.1 -243.9 -143.4 22.8
C 1.732 -3.520 -0.978 0.080 -0.103 -0.120 0.8 330.0 184.4 28.0
S 0.208 -2.819 -0.064 -0.016 -0.006 0.065 29.0 -43.5 -35.2 1.2
H -2.938 1.393 -0.969 -0.094 0.032 0.001 49.6 -124.4 -64.0 4.4
H -2.188 3.549 0.394 -0.064 -0.137 -0.002 -104.5 160.9 110.3 7.8
H -1.214 3.234 -0.797 -0.042 0.170 0.153 59.7 35.0 -93.3 5.4
H -2.047 1.337 1.491 -0.197 -0.084 -0.032 43.0 55.5 -52.5 5.7
H -0.522 2.564 1.339 -0.146 0.183 -0.030 -11.1 -31.6 -1.5 2.1
H 0.422 0.975 -0.440 0.096 -0.121 0.144 -0.4 23.2 -10.5 2.2
H -1.223 -0.611 -1.259 -0.229 0.108 -0.103 41.4 -77.5 -44.7 6.6
H -0.512 -0.751 1.658 -0.007 -0.072 -0.080 -0.9 3.1 -8.5 -0.2
H 0.803 0.281 1.646 -0.154 -0.024 -0.031 8.8 -6.8 -1.7 0.6
H 2.876 -0.613 0.358 -0.119 -0.057 0.142 19.8 23.1 -0.4 1.9
H 3.922 -2.731 -1.031 0.239 0.004 0.061 -90.3 39.3 29.0 9.8
H 1.635 -4.321 -1.402 -0.014 0.059 -0.064 -9.3 -199.5 -106.1 2.4

Sum of the work: 217.0 kcal/mol. Energy above the relaxed shape: 223.2 kcal/mol

C=CCOC(=O)OCC#N

17
positions, displacements, forces, work
C -2.064 -0.947 2.676 -0.033 -0.014 -0.040 139.7 55.6 30.2 3.3
C -1.100 -0.181 1.856 0.095 0.085 -0.068 -203.5 -89.4 10.2 13.8
C -1.612 0.305 0.471 -0.016 0.065 -0.109 64.1 -111.4 40.7 6.4
O -0.666 -0.358 -0.572 0.165 0.035 -0.096 -231.0 -7.6 74.1 22.7
C 0.382 0.230 -0.553 -0.007 0.138 0.082 69.8 -126.8 -152.5 15.2
O 0.858 1.054 0.039 -0.052 0.079 0.049 79.8 132.4 87.9 -5.3
O 0.956 -0.603 -1.619 -0.016 -0.013 0.021 59.4 40.7 14.7 0.6
C 2.287 -0.176 -1.858 0.000 -0.029 0.086 -37.0 -16.0 -145.6 6.0
C 2.231 1.111 -2.786 -0.038 0.034 -0.031 -12.5 -450.6 278.2 11.7
N 2.303 2.015 -3.286 0.035 -0.012 0.125 26.7 412.1 -236.1 16.8
H -1.661 -1.189 3.859 0.068 0.079 0.162 -33.3 11.6 -85.0 7.6
H -3.034 -1.247 2.376 0.009 -0.093 -0.028 -15.9 -1.2 -6.1 -0.1
H -0.182 -0.043 2.222 0.002 0.002 -0.021 76.9 22.0 23.4 0.1
H -1.548 1.295 0.547 -0.093 -0.021 0.046 17.7 95.7 -21.1 2.3
H -2.596 0.036 0.241 0.030 0.055 -0.113 -25.8 -20.8 -7.6 0.5
H 2.743 0.016 -0.977 -0.109 -0.021 0.056 43.5 17.8 54.7 1.0
H 2.793 -0.994 -2.536 0.050 -0.044 -0.022 -18.7 36.0 39.7 1.7

Sum of the work: 104.5 kcal/mol. Energy above the relaxed shape: 106.1 kcal/mol

CC(=O)N/C=C\[C@H](C=O)CC#N

22
positions, displacements, forces, work
C -0.202 -1.023 3.390 0.000 0.000 0.000 0.1 0.5 0.4 0.0
C 0.636 -0.038 2.620 0.000 0.000 0.000 0.7 0.1 1.2 0.0
O 1.457 0.693 3.129 0.000 0.000 0.000 -0.5 -0.3 -0.5 0.0
N 0.381 -0.018 1.261 0.000 0.000 0.000 0.5 0.8 -1.2 0.0
C 0.891 0.989 0.453 0.000 0.000 0.000 -0.6 -2.1 1.5 0.0
C 0.794 1.039 -0.880 0.000 0.000 0.000 2.5 2.2 -1.7 0.0
C 0.203 -0.030 -1.760 0.000 0.000 0.000 -1.7 0.8 -17.9 0.0
C 1.007 -0.104 -3.041 0.000 0.000 0.000 -71.9 10.8 -156.0 0.0
O 0.429 -0.013 -4.365 -0.096 0.015 -0.221 81.7 -12.6 188.8 24.9
C -1.284 0.165 -2.084 0.000 0.000 0.000 -2.1 0.1 -0.3 0.0
C -2.082 -0.103 -0.891 0.000 0.000 0.000 -1.1 -0.4 2.4 0.0
N -2.631 -0.365 0.094 0.000 0.000 0.000 1.0 0.4 -1.4 0.0
H -0.361 -1.942 2.831 0.000 0.000 0.000 0.0 -0.3 -0.2 0.0
H -1.176 -0.576 3.587 0.000 0.000 0.000 0.0 -0.1 -0.1 0.0
H 0.286 -1.239 4.334 0.000 0.000 0.000 -0.1 0.1 -0.1 0.0
H -0.401 -0.559 0.933 0.000 0.000 0.000 -0.5 -0.3 0.0 0.0
H 1.396 1.765 1.008 0.000 0.000 0.000 -0.2 0.2 -0.2 0.0
H 1.189 1.920 -1.369 0.000 0.000 0.000 -0.5 -0.3 -0.1 0.0
H 0.337 -1.001 -1.266 0.000 0.000 0.000 0.6 -0.6 -1.0 0.0
H 2.094 -0.220 -2.897 0.000 0.000 0.000 -8.9 1.3 -13.3 0.0
H -1.591 -0.512 -2.880 0.000 0.000 0.000 0.5 0.3 -0.1 0.0
H -1.469 1.182 -2.428 0.000 0.000 0.000 0.6 -0.5 -0.1 0.0

Sum of the work: 24.9 kcal/mol. Energy above the relaxed shape: 32.7 kcal/mol

O=C(/C=C\c1ccc(F)cc1)OCCO

26
positions, displacements, forces, work
O -3.335 1.106 -0.272 0.000 0.000 0.000 -1.8 -1.6 -0.8 0.0
C -2.146 1.076 -0.475 0.000 0.000 0.000 5.2 0.7 -1.4 0.0
C -1.560 1.146 -1.834 0.000 0.000 0.000 -0.9 1.5 -0.8 0.0
C -0.406 0.626 -2.273 0.000 0.000 0.000 0.5 0.0 -0.3 0.0
C 0.557 -0.229 -1.562 0.000 0.000 0.000 -0.9 0.1 0.1 0.0
C 1.923 -0.021 -1.759 0.000 0.000 0.000 0.4 0.0 -0.1 0.0
C 2.871 -0.811 -1.122 0.000 0.000 0.000 0.0 -0.4 0.2 0.0
C 2.430 -1.834 -0.303 0.000 0.000 0.000 0.4 -0.1 0.1 0.0
F 3.336 -2.612 0.306 0.000 0.000 0.000 -0.3 0.3 -0.1 0.0
C 1.084 -2.094 -0.105 0.000 0.000 0.000 -0.1 -0.3 0.2 0.0
C 0.151 -1.284 -0.740 0.000 0.000 0.000 0.2 0.1 0.0 0.0
O -1.229 1.032 0.505 0.000 0.000 0.000 -21.7 -17.3 12.5 0.0
C -1.845 0.871 1.848 -0.080 -0.104 0.010 132.9 189.0 -6.5 15.2
C -0.581 0.851 2.760 0.000 0.000 0.000 -28.5 -21.4 -5.9 0.0
O 0.116 -0.363 2.570 0.000 0.000 0.000 5.4 -0.9 2.1 0.0
H -2.189 1.684 -2.529 0.000 0.000 0.000 0.0 0.1 -0.3 0.0
H -0.145 0.845 -3.304 0.000 0.000 0.000 -0.2 -0.2 0.4 0.0
H 2.251 0.779 -2.410 0.000 0.000 0.000 -0.1 0.1 -0.1 0.0
H 3.929 -0.649 -1.257 0.000 0.000 0.000 0.3 0.0 0.0 0.0
H 0.784 -2.912 0.532 0.000 0.000 0.000 0.0 0.1 -0.1 0.0
H -0.903 -1.484 -0.605 0.000 0.000 0.000 0.1 0.0 -0.2 0.0
H -2.338 1.880 2.036 0.000 0.000 0.000 0.7 -35.2 -2.3 0.0
H -2.424 0.112 1.922 0.000 0.000 0.000 -85.6 -115.7 7.3 0.0
H -0.933 0.851 3.790 0.000 0.000 0.000 2.5 -0.4 2.2 0.0
H 0.081 1.710 2.624 0.000 0.000 0.000 -8.2 1.2 -6.4 0.0
H 0.438 -0.378 1.664 0.000 0.000 0.000 -0.2 0.4 0.3 0.0

Sum of the work: 15.2 kcal/mol. Energy above the relaxed shape: 13.8 kcal/mol

Cl/C=C/C=C\C=C\c1ccncc1

23
positions, displacements, forces, work
Cl -0.529 -5.615 1.466 0.000 0.000 0.000 0.0 0.0 0.1 0.0
C 0.741 -4.705 0.748 0.000 0.000 0.000 0.0 0.2 -0.2 0.0
C 0.638 -3.394 0.500 0.000 0.000 0.000 0.7 -1.1 -0.2 0.0
C 1.722 -2.654 -0.108 0.000 0.000 0.000 5.6 -0.1 -2.0 0.0
C 1.714 -1.332 -0.393 0.000 0.000 0.000 -44.2 -1.7 17.9 0.0
C 0.515 -0.463 -0.100 -0.109 -0.046 0.053 204.7 109.0 -104.2 16.4
C 0.704 0.891 -0.464 0.000 0.000 0.000 -36.9 -55.6 26.4 0.0
C -0.345 1.888 -0.267 0.000 0.000 0.000 3.1 4.2 -2.1 0.0
C -0.149 3.193 -0.723 0.000 0.000 0.000 -0.9 1.1 -0.1 0.0
C -1.149 4.141 -0.549 0.000 0.000 0.000 0.3 0.2 0.2 0.0
N -2.317 3.888 0.045 0.000 0.000 0.000 0.1 0.7 -0.4 0.0
C -2.501 2.639 0.486 0.000 0.000 0.000 0.0 -1.5 0.2 0.0
C -1.567 1.622 0.359 0.000 0.000 0.000 -0.5 0.8 0.0 0.0
H 1.621 -5.288 0.517 0.000 0.000 0.000 -0.3 0.3 0.1 0.0
H -0.280 -2.888 0.763 0.000 0.000 0.000 -0.3 -0.1 0.1 0.0
H 2.614 -3.220 -0.348 0.000 0.000 0.000 0.2 -1.1 0.2 0.0
H 2.601 -0.908 -0.848 0.000 0.000 0.000 -6.0 5.9 1.2 0.0
H -0.284 -0.806 0.289 0.000 0.000 0.000 -125.2 -53.1 60.8 0.0
H 1.620 1.257 -0.915 0.000 0.000 0.000 0.0 -8.5 1.8 0.0
H 0.775 3.467 -1.214 0.000 0.000 0.000 -0.2 0.0 0.1 0.0
H -1.006 5.154 -0.902 0.000 0.000 0.000 0.0 0.1 -0.1 0.0
H -3.450 2.443 0.967 0.000 0.000 0.000 0.1 0.0 0.1 0.0
H -1.797 0.641 0.750 0.000 0.000 0.000 -0.3 0.3 0.1 0.0

Sum of the work: 16.4 kcal/mol. Energy above the relaxed shape: 15.4 kcal/mol